# Computed geometry of CN(CO)c1c(C(=O)c2cc3c(s2)SCC3)[nH]c2c1NCC2, C15H17N3O2S2 (isolated molecules, Å, at the energy minimum)

Rotational constants (GHz): 0.529, 0.131, 0.111

39
CN(CO)c1c(C(=O)c2cc3c(s2)SCC3)[nH]c2c1NCC2
H 1.017 -0.788 1.489
S -3.318 -3.361 3.753
H -1.989 -4.132 0.429
C 0.616 0.934 -0.520
H 1.726 -2.047 0.485
N 0.925 -0.443 -0.577
C 1.510 -0.881 -1.808
C -2.231 -2.307 1.588
C 0.961 4.261 -1.861
N -0.190 2.938 0.141
C 1.102 1.956 -1.365
H 2.596 -0.511 0.742
H 1.298 5.181 -1.389
H 0.962 -0.441 -2.636
H -3.545 -5.292 2.331
H -0.647 3.595 0.750
C 2.105 3.559 -2.636
S -2.128 -0.475 3.398
H -1.844 -4.920 2.681
H 2.636 1.531 -2.629
C -0.213 1.585 0.423
H 3.050 3.775 -2.126
O 2.873 -0.495 -2.013
C -1.633 -1.195 0.960
C -2.684 -3.661 1.124
C 1.611 -0.968 0.599
H -1.294 -1.159 -0.064
C -2.539 -2.053 2.903
H 3.431 -1.033 -1.449
H 2.178 3.895 -3.667
C -1.012 1.236 1.591
H 1.437 -1.969 -1.849
H 0.125 4.500 -2.523
N 1.807 2.107 -2.580
C -1.496 -0.127 1.819
O -1.339 2.127 2.381
C 0.602 3.156 -0.926
C -2.809 -4.497 2.405
H -3.655 -3.580 0.628